Vibrations, calculated (isolated molecules, harmonic):

O=C[C@@H](/C=C\c1ccc(C(F)(F)F)cc1)CCl, C12H10ClF3O:

Vibrational wavenumbers, cm⁻¹: 4, 28, 38, 46, 79, 87, 103, 133, 178, 190, 247, 267, 289, 318, 355, 389, 405, 414, 494, 532, 565, 585, 603, 634, 642, 680, 742, 760, 776, 808, 830, 852, 868, 888, 892, 982, 998, 1004, 1026, 1037, 1064, 1090, 1127, 1133, 1178, 1183, 1204, 1209, 1221, 1260, 1280, 1301, 1328, 1345, 1354, 1359, 1412, 1429, 1444, 1493, 1557, 1619, 1666, 1695, 1774, 2944, 3066, 3105, 3141, 3162, 3169, 3184, 3193, 3205, 3217
Zero-point energy: 122.8 kcal/mol
Entropy at 298.15 K (vibrations below 60 cm^-1 counted as 60): 543.0 J/(mol K)
Rotational constants (GHz): 0.771, 0.174, 0.164

O=C[C@@H](/C=C/c1ccc(Cl)cc1)B(O)O, C10H10BClO3:

Vibrational wavenumbers, cm⁻¹: 15, 26, 38, 67, 86, 102, 151, 196, 219, 264, 284, 336, 356, 368, 413, 428, 445, 497, 515, 576, 642, 659, 677, 712, 724, 753, 795, 824, 836, 858, 869, 940, 962, 980, 995, 1026, 1031, 1035, 1085, 1116, 1122, 1126, 1198, 1200, 1235, 1270, 1305, 1328, 1337, 1364, 1385, 1427, 1437, 1458, 1532, 1614, 1644, 1692, 1751, 2958, 3007, 3135, 3178, 3181, 3194, 3213, 3215, 3690, 3855
Zero-point energy: 117.2 kcal/mol
Entropy at 298.15 K (vibrations below 60 cm^-1 counted as 60): 510.5 J/(mol K)
Rotational constants (GHz): 1.398, 0.182, 0.172